# Isomers of C6H12NOP (calculated, gas phase, 298.15 K, from a machine-learned potential, ±0.19 kcal/mol)

{"isomer": "CP(C)/C=C/C(=O)CN", "relative_enthalpy_kcal_per_mol": 0.0}
{"isomer": "CP(C)/C=C\\C(=O)CN", "relative_enthalpy_kcal_per_mol": 0.3}